# Calculated geometry and vibrations (gas phase, Å, at the energy minimum)

## N#CCNc1cccc(C(F)(F)F)c1, C9H7F3N2

21
C9H7F3N2
C 0.484 -0.893 1.524
F 0.287 -0.863 3.867
H 0.731 1.235 1.504
C 0.336 0.373 0.982
C -0.813 -0.585 -0.902
H -1.803 1.583 -2.331
C -0.319 0.540 -0.240
H -1.049 -2.708 -0.867
H -1.302 -0.494 -1.861
N -0.490 1.837 -0.734
N 0.948 1.098 -3.808
C 1.155 -1.034 2.859
H 0.110 -2.998 1.306
C -0.017 -2.017 0.876
H 0.210 2.480 -0.401
H -0.950 3.109 -2.291
C -0.664 -1.848 -0.338
C -0.839 2.042 -2.117
F 1.704 -2.241 3.020
F 2.125 -0.128 3.030
C 0.153 1.514 -3.078

Vibrational wavenumbers, cm⁻¹: 6, 32, 64, 126, 148, 178, 236, 267, 303, 330, 354, 379, 443, 459, 503, 531, 586, 594, 638, 659, 676, 709, 760, 798, 877, 891, 901, 903, 991, 1005, 1014, 1095, 1123, 1140, 1178, 1196, 1214, 1264, 1286, 1344, 1354, 1364, 1390, 1458, 1487, 1534, 1554, 1648, 1670, 2289, 3078, 3130, 3188, 3196, 3211, 3225, 3601
Zero-point energy: 392 kJ/mol
Entropy at 298.15 K (vibrations below 60 cm^-1 counted as 60): 461.5 J/(mol K)
Rotational constants (GHz): 1.538, 0.338, 0.318

## N#CCNc1cccc(C(N)=O)c1, C9H9N3O

22
C9H9N3O
C 0.124 -0.322 -0.144
H 1.155 -0.795 3.625
H 0.961 -1.713 2.146
H -2.170 -1.540 -0.615
N -1.907 -0.634 2.847
H 1.834 2.513 0.557
C 0.150 1.156 -2.058
C 1.248 1.800 -0.008
C 0.889 2.074 -1.318
H -2.530 -2.363 -2.075
C -1.067 -0.990 -2.262
C 0.874 0.593 0.590
H -0.168 -1.269 0.286
N 1.303 0.326 1.898
C 0.718 -0.767 2.630
H -0.134 1.349 -3.081
H 1.411 1.161 2.451
O -1.001 -1.042 -3.475
C -0.240 -0.035 -1.461
N -1.882 -1.815 -1.537
H 1.189 3.011 -1.765
C -0.755 -0.697 2.768

Vibrational wavenumbers, cm⁻¹: 46, 53, 69, 146, 150, 180, 248, 266, 357, 367, 398, 416, 440, 478, 492, 550, 573, 603, 626, 653, 698, 728, 766, 818, 885, 892, 907, 919, 996, 1012, 1027, 1091, 1106, 1130, 1158, 1185, 1273, 1295, 1327, 1356, 1376, 1393, 1465, 1486, 1509, 1549, 1628, 1645, 1660, 1761, 2285, 3071, 3128, 3174, 3199, 3204, 3220, 3585, 3601, 3714
Zero-point energy: 451 kJ/mol
Entropy at 298.15 K (vibrations below 60 cm^-1 counted as 60): 451.4 J/(mol K)
Rotational constants (GHz): 1.133, 0.607, 0.430